## Acidities, computed (isolated molecules, 298.15 K, ±0.02 eV)

### CN(C)c1cc(N)nc(C=O)n1

{"ion_formed": "CN(C)c1cc([NH-])nc(C=O)n1", "atom": "N", "deprotonation_enthalpy_ev": 15.177}

### C=CC1CCCC(C#N)N1

{"ion_formed": "C=CC1CCCC(C#N)[N-]1", "atom": "N", "deprotonation_enthalpy_ev": 16.150}
{"ion_formed": "C=CC1CCC[C-](C#N)N1", "atom": "C", "deprotonation_enthalpy_ev": 16.309}

### O=C(NCc1ccccc1)C(S)CC1CC1

{"ion_formed": "O=C(NCc1ccccc1)C([S-])CC1CC1", "atom": "S", "deprotonation_enthalpy_ev": 14.641}
{"ion_formed": "O=C([N-]Cc1ccccc1)C(S)CC1CC1", "atom": "N", "deprotonation_enthalpy_ev": 15.072}
{"ion_formed": "O=C(NCc1ccccc1)[C-](S)CC1CC1", "atom": "C", "deprotonation_enthalpy_ev": 15.591}

### NCc1ccc(N)cc1

{"ion_formed": "[NH-]c1ccc(CN)cc1", "atom": "N", "deprotonation_enthalpy_ev": 15.807}
{"ion_formed": "[NH-]Cc1ccc(N)cc1", "atom": "N", "deprotonation_enthalpy_ev": 17.061}

### O=CCCC(=O)OC(F)(F)F

{"ion_formed": "O=CC[CH-]C(=O)OC(F)(F)F", "atom": "C", "deprotonation_enthalpy_ev": 14.912}
{"ion_formed": "O=C[CH-]CC(=O)OC(F)(F)F", "atom": "C", "deprotonation_enthalpy_ev": 15.275}